**Bond lengths and angles (computed, isolated molecules, atoms numbered as in the SMILES, hydrogens last)**

C=C[C@H](CC)O/C=C/C(C)(C)C

| bond | length (Å) |
| --- | --- |
| C1=C2 | 1.331 |
| C2-C3 | 1.499 |
| C3-C4 | 1.521 |
| C4-C5 | 1.521 |
| C3-O6 | 1.426 |
| O6-C7 | 1.361 |
| C7=C8 | 1.334 |
| C8-C9 | 1.509 |
| C9-C10 | 1.532 |
| C9-C11 | 1.524 |
| C9-C12 | 1.532 |
| C1-H13 | 1.083 |
| C1-H14 | 1.080 |
| C2-H15 | 1.084 |
| C3-H16 | 1.096 |
| C4-H17 | 1.091 |
| C4-H18 | 1.092 |
| C5-H19 | 1.090 |
| C5-H20 | 1.089 |
| C5-H21 | 1.088 |
| C7-H22 | 1.080 |
| C8-H23 | 1.082 |
| C10-H24 | 1.090 |
| C10-H25 | 1.092 |
| C10-H26 | 1.091 |
| C11-H27 | 1.090 |
| C11-H28 | 1.091 |
| C11-H29 | 1.090 |
| C12-H30 | 1.091 |
| C12-H31 | 1.090 |
| C12-H32 | 1.091 |

| angle | value (degrees) |
| --- | --- |
| C1-C2-C3 | 124.1 |
| C2-C3-C4 | 111.2 |
| C2-C3-O6 | 110.9 |
| C4-C3-O6 | 106.0 |
| C3-C4-C5 | 112.8 |
| C3-O6-C7 | 118.0 |
| O6-C7-C8 | 128.2 |
| C7-C8-C9 | 124.9 |
| C8-C9-C10 | 108.5 |
| C8-C9-C11 | 112.9 |
| C8-C9-C12 | 108.4 |
| C10-C9-C11 | 109.1 |
| C10-C9-C12 | 108.8 |
| C11-C9-C12 | 109.1 |

C=C[C@H](CC)O/C=C/CC#N

| bond | length (Å) |
| --- | --- |
| C1=C2 | 1.331 |
| C2-C3 | 1.499 |
| C3-C4 | 1.520 |
| C4-C5 | 1.521 |
| C3-O6 | 1.430 |
| O6-C7 | 1.351 |
| C7=C8 | 1.335 |
| C8-C9 | 1.506 |
| C9-C10 | 1.462 |
| C10#N11 | 1.156 |
| C1-H12 | 1.083 |
| C1-H13 | 1.080 |
| C2-H14 | 1.084 |
| C3-H15 | 1.096 |
| C4-H16 | 1.091 |
| C4-H17 | 1.092 |
| C5-H18 | 1.088 |
| C5-H19 | 1.087 |
| C5-H20 | 1.090 |
| C7-H21 | 1.082 |
| C8-H22 | 1.079 |
| C9-H23 | 1.091 |
| C9-H24 | 1.091 |

| angle | value (degrees) |
| --- | --- |
| C1-C2-C3 | 123.9 |
| C2-C3-C4 | 111.5 |
| C2-C3-O6 | 110.8 |
| C4-C3-O6 | 105.9 |
| C3-C4-C5 | 112.8 |
| C3-O6-C7 | 118.2 |
| O6-C7-C8 | 128.0 |
| C7-C8-C9 | 122.9 |
| C8-C9-C10 | 113.6 |
| C9-C10-N11 | 179.2 |

C=C[C@H](CC)O/C=C\CC#N

| bond | length (Å) |
| --- | --- |
| C1=C2 | 1.331 |
| C2-C3 | 1.496 |
| C3-C4 | 1.517 |
| C4-C5 | 1.521 |
| C3-O6 | 1.438 |
| O6-C7 | 1.357 |
| C7=C8 | 1.332 |
| C8-C9 | 1.502 |
| C9-C10 | 1.466 |
| C10#N11 | 1.156 |
| C1-H12 | 1.080 |
| C1-H13 | 1.083 |
| C2-H14 | 1.085 |
| C3-H15 | 1.096 |
| C4-H16 | 1.091 |
| C4-H17 | 1.092 |
| C5-H18 | 1.090 |
| C5-H19 | 1.088 |
| C5-H20 | 1.088 |
| C7-H21 | 1.083 |
| C8-H22 | 1.079 |
| C9-H23 | 1.091 |
| C9-H24 | 1.088 |

| angle | value (degrees) |
| --- | --- |
| C1-C2-C3 | 123.6 |
| C2-C3-C4 | 112.5 |
| C2-C3-O6 | 110.2 |
| C4-C3-O6 | 106.3 |
| C3-C4-C5 | 112.8 |
| C3-O6-C7 | 115.0 |
| O6-C7-C8 | 121.9 |
| C7-C8-C9 | 122.9 |
| C8-C9-C10 | 112.0 |
| C9-C10-N11 | 179.4 |